# Conformers, computed (isolated molecules, atoms numbered as in the SMILES, hydrogens last, from a machine-learned potential, ±0.1 kcal/mol)

## CN(C)c1ccccc1C(=O)N[C@H]1CC[C@H]2CCS[C@H]21

conformer: shape, energy above the lowest (kcal/mol)
- 1: C1-N2-C4-C5 -20°; C8-C9-C10-O11 -25°; C9-C10-N12-C13 -180°; C10-N12-C13-C14 115°, 0.00
- 2: C1-N2-C4-C5 -106°; C8-C9-C10-O11 21°; C9-C10-N12-C13 -177°; C10-N12-C13-C14 79°, 0.09
- 3: C1-N2-C4-C5 -24°; C8-C9-C10-O11 -20°; C9-C10-N12-C13 -174°; C10-N12-C13-C14 148°, 0.49
- 4: C1-N2-C4-C5 -21°; C8-C9-C10-O11 -26°; C9-C10-N12-C13 179°; C10-N12-C13-C14 72°, 0.89
- 5: C1-N2-C4-C5 -63°; C8-C9-C10-O11 -6°; C9-C10-N12-C13 174°; C10-N12-C13-C14 158°, 1.27

## CN(C)c1ccccc1C(=O)N[C@H]1CC[C@@H]2CCS[C@@H]21

- 1: C1-N2-C4-C5 -20°; C8-C9-C10-O11 -26°; C9-C10-N12-C13 175°; C10-N12-C13-C14 77°, 0.00
- 2: C1-N2-C4-C5 107°; C8-C9-C10-O11 -24°; C9-C10-N12-C13 178°; C10-N12-C13-C14 78°, 0.01
- 3: C1-N2-C4-C5 105°; C8-C9-C10-O11 -20°; C9-C10-N12-C13 179°; C10-N12-C13-C14 111°, 0.39
- 4: C1-N2-C4-C5 -23°; C8-C9-C10-O11 -18°; C9-C10-N12-C13 -178°; C10-N12-C13-C14 -63°, 0.49
- 5: C1-N2-C4-C5 23°; C8-C9-C10-O11 21°; C9-C10-N12-C13 178°; C10-N12-C13-C14 77°, 1.20

## CN(C)c1ccccc1[C@](C)(C1CCCC1)[Si](C)(C)C

- 1: C1-N2-C4-C5 -52°; C8-C9-C10-C11 -1°; C9-C10-C12-C13 176°; C9-C10-Si17-C18 -146°, 0.00
- 2: C1-N2-C4-C5 -54°; C8-C9-C10-C11 -2°; C9-C10-C12-C13 179°; C9-C10-Si17-C18 95°, 0.12
- 3: C1-N2-C4-C5 50°; C8-C9-C10-C11 170°; C9-C10-C12-C13 -178°; C9-C10-Si17-C18 78°, 2.54
- 4: C1-N2-C4-C5 -75°; C8-C9-C10-C11 171°; C9-C10-C12-C13 62°; C9-C10-Si17-C18 -164°, 2.59

## CN(C)c1ccccc1/C=C/[C@@H]1CN[C@@H](N(C)CNC(N)=O)NC1

- 1: C1-N2-C4-C5 -19°; C8-C9-C10-C11 -33°; C10-C11-C12-C13 -123°; N14-C15-N16-C17 -53°; C15-N16-C18-N19 -86°; C11 on C12 equatorial; N16 on C15 equatorial; hydrogen bond N19-H···N23 2.27 Å, 0.00
- 2: C1-N2-C4-C5 -111°; C8-C9-C10-C11 34°; C10-C11-C12-C13 6°; N14-C15-N16-C17 64°; C15-N16-C18-N19 -73°; C11 on C12 equatorial; N16 on C15 equatorial; hydrogen bond N19-H···N23 2.26 Å, 0.49
- 3: C1-N2-C4-C5 -19°; C8-C9-C10-C11 -34°; C10-C11-C12-C13 117°; N14-C15-N16-C17 -65°; C15-N16-C18-N19 -91°; C11 on C12 equatorial; N16 on C15 equatorial; hydrogen bond N21-H···N23 2.12 Å, 1.47
- 4: C1-N2-C4-C5 18°; C8-C9-C10-C11 -162°; C10-C11-C12-C13 -116°; N14-C15-N16-C17 -177°; C15-N16-C18-N19 171°; C11 on C12 equatorial; N16 on C15 equatorial; hydrogen bond N21-H···N16 2.19 Å, 1.59
- 5: C1-N2-C4-C5 111°; C8-C9-C10-C11 -32°; C10-C11-C12-C13 4°; N14-C15-N16-C17 62°; C15-N16-C18-N19 -74°; C11 on C12 equatorial; N16 on C15 equatorial; hydrogen bond N19-H···N23 2.23 Å, 1.83